Reaction enthalpies from bond strengths (computed, isolated molecules, 298.15 K, bond dissociation enthalpies in kJ/mol, ±2 kJ/mol)

c1cnc2cc(C3CC3)ccc2c1 + N -> Nc1ccc2cccnc2c1 + C1CC1; broken C-C in c1cnc2cc(C3CC3)ccc2c1 473, N-H in N 449; formed C-N in Nc1ccc2cccnc2c1 439, C-H in C1CC1 455; ΔH 922 - 894 = 28 kJ/mol

CC(=O)OC1CCCC(C2CC2)N1 + S -> SC1CC1 + CC(=O)OC1CCCCN1; broken C-C in CC(=O)OC1CCCC(C2CC2)N1 386, S-H in S 380; formed C-S in SC1CC1 349, C-H in CC(=O)OC1CCCCN1 387; ΔH 766 - 736 = 30 kJ/mol

C#CCCC(=O)N=C + O -> C#CCO + C=NC(C)=O; broken C-C in C#CCCC(=O)N=C 307, O-H in O 496; formed C-O in C#CCO 337, C-H in C=NC(C)=O 405; ΔH 803 - 742 = 61 kJ/mol

OCC1Cc2nc(Cl)oc21 + [H][H] -> O + CC1Cc2nc(Cl)oc21; broken O-C in OCC1Cc2nc(Cl)oc21 393, H-H in [H][H] 435; formed O-H in O 496, C-H in CC1Cc2nc(Cl)oc21 424; ΔH 828 - 920 = -92 kJ/mol

CC(=O)CC=NCCN + C -> CCCN=CCC(C)=O + N; broken C-N in CC(=O)CC=NCCN 364, C-H in C 438; formed C-C in CCCN=CCC(C)=O 380, N-H in N 449; ΔH 802 - 829 = -27 kJ/mol